**Geometry of CS(=O)(=O)C[C@H](N)C(=O)NCC(N)=O, C6H13N3O4S (computed, gas phase, Å, at the energy minimum)**

27
C6H13N3O4S
C 2.49 1.27 0.44
S 2.05 0.24 -0.92
O 0.78 0.70 -1.43
O 3.17 0.18 -1.82
C 1.80 -1.40 -0.24
C 0.33 -1.81 -0.15
N -0.36 -1.99 -1.41
C -0.42 -0.83 0.77
O 0.15 -0.34 1.74
N -1.69 -0.59 0.43
C -2.53 0.32 1.17
C -2.61 1.74 0.62
N -1.71 2.08 -0.33
O -3.46 2.50 1.06
H 3.44 0.93 0.83
H 2.58 2.27 0.03
H 1.70 1.21 1.19
H 2.34 -2.06 -0.91
H 2.27 -1.41 0.74
H 0.31 -2.76 0.38
H -0.17 -1.22 -2.03
H -0.08 -2.85 -1.86
H -2.02 -1.04 -0.41
H -3.54 -0.06 1.21
H -2.14 0.39 2.18
H -0.96 1.48 -0.63
H -1.73 3.03 -0.65

Rotational constants (GHz): 1.021, 0.410, 0.359